Calculated positions (Å) and forces (eV/Å, ±0.009), a distorted molecule. Atoms in the order of the SMILES, hydrogens last

## COC[C@H](Br)Cc1cccs1

Energy above the relaxed shape: 0.513 eV

| atom | x (Å) | y (Å) | z (Å) | Fx (eV/Å) | Fy (eV/Å) | Fz (eV/Å) |
| --- | --- | --- | --- | --- | --- | --- |
| C1 | -1.685 | 1.731 | 1.605 | 1.690 | -0.406 | 0.146 |
| O2 | -1.408 | 1.384 | 0.259 | -0.486 | 1.057 | -0.315 |
| C3 | -1.701 | 0.057 | -0.035 | 0.577 | -1.304 | 1.989 |
| C4 | -1.328 | -0.262 | -1.438 | 0.149 | 1.723 | -1.280 |
| Br5 | -1.713 | -2.062 | -1.817 | -0.283 | -1.121 | -0.116 |
| C6 | 0.118 | 0.103 | -1.817 | 0.773 | -1.294 | 2.641 |
| C7 | 1.168 | -0.484 | -0.823 | -0.449 | 0.398 | -0.052 |
| C8 | 1.697 | 0.076 | 0.321 | -1.208 | 2.702 | -0.255 |
| C9 | 2.649 | -0.727 | 1.010 | -0.276 | 2.232 | 1.412 |
| C10 | 2.822 | -1.900 | 0.411 | -0.604 | -1.069 | -1.534 |
| S11 | 1.836 | -2.039 | -1.028 | 0.552 | -0.515 | 0.455 |
| H12 | -1.477 | 2.800 | 1.720 | -0.021 | -0.342 | -0.054 |
| H13 | -0.996 | 1.131 | 2.250 | -0.448 | 0.544 | -0.183 |
| H14 | -2.686 | 1.521 | 1.922 | -0.816 | -0.171 | -0.105 |
| H15 | -1.081 | -0.577 | 0.663 | -0.563 | 0.193 | -0.561 |
| H16 | -2.753 | -0.196 | 0.150 | 0.058 | 0.155 | -0.086 |
| H17 | -1.984 | 0.333 | -2.099 | 0.259 | -0.330 | 0.172 |
| H18 | 0.364 | -0.265 | -2.786 | -0.012 | 0.164 | -0.861 |
| H19 | 0.200 | 1.158 | -1.683 | 0.081 | 0.824 | -0.458 |
| H20 | 1.374 | 1.156 | 0.601 | 0.733 | -2.078 | -0.279 |
| H21 | 3.134 | -0.352 | 1.938 | -0.325 | -0.649 | -0.880 |
| H22 | 3.407 | -2.722 | 0.710 | 0.617 | -0.715 | 0.204 |